Computed conformers (isolated molecules, atoms numbered as in the SMILES, hydrogens last, from a machine-learned potential, ±0.1 kcal/mol)

CP(C)[C@H]1C(=O)N[C@@H]1[SiH3]

conformer: shape; ΔE (kcal/mol)
1: C1-P2-C4-C5 -33°; 0.00
2: C1-P2-C4-C5 76°; 0.81
3: C1-P2-C4-C5 -52°; 1.85

N#CCCC(=O)C[C@H](O)CC(=O)O

conformer: shape | ΔE (kcal/mol)
1: C2-C3-C4-C5 178°; C3-C4-C5-O6 -4°; C4-C5-C7-C8 -99°; C5-C7-C8-O9 55°; C7-C8-O9-H21 178°; hydrogen bond O9-H···O12 2.02 Å | 0.00
2: C2-C3-C4-C5 -180°; C3-C4-C5-O6 4°; C4-C5-C7-C8 -168°; C5-C7-C8-O9 -63°; C7-C8-O9-H21 63°; hydrogen bond O9-H···O6 2.08 Å | 0.57
3: C2-C3-C4-C5 177°; C3-C4-C5-O6 3°; C4-C5-C7-C8 -43°; C5-C7-C8-O9 -54°; C7-C8-O9-H21 179°; hydrogen bond O9-H···O12 2.06 Å | 1.27
4: C2-C3-C4-C5 178°; C3-C4-C5-O6 -12°; C4-C5-C7-C8 -92°; C5-C7-C8-O9 73°; C7-C8-O9-H21 -85°; hydrogen bond O9-H···O12 1.94 Å | 1.29
5: C2-C3-C4-C5 71°; C3-C4-C5-O6 17°; C4-C5-C7-C8 -173°; C5-C7-C8-O9 -172°; C7-C8-O9-H21 176°; hydrogen bond O9-H···O12 2.09 Å | 1.34

COC(=O)[C@]12CC[C@H](Cl)S[C@H]1[C@H]1NCC[C@H]1[C@@H]2C[N+](=O)[O-]

1: C1-O2-C3-O4 0°; O2-C3-C5-C6 -33°; C16-C17-C18-N19 162°; C17-C18-N19-O20 -44°; C3 on C5 axial; C17 on C5 equatorial; Cl9 on C8 equatorial; C12 on C11 axial | 0.00
2: C1-O2-C3-O4 0°; O2-C3-C5-C6 -58°; C16-C17-C18-N19 74°; C17-C18-N19-O20 -116°; C3 on C5 equatorial; C17 on C5 axial; Cl9 on C8 axial; C12 on C11 equatorial | 0.09
3: C1-O2-C3-O4 0°; O2-C3-C5-C6 147°; C16-C17-C18-N19 63°; C17-C18-N19-O20 75° | 0.40
4: C1-O2-C3-O4 1°; O2-C3-C5-C6 -39°; C16-C17-C18-N19 173°; C17-C18-N19-O20 -47° | 0.98
5: C1-O2-C3-O4 1°; O2-C3-C5-C6 -43°; C16-C17-C18-N19 68°; C17-C18-N19-O20 -110° | 1.36

COC(=O)[C@]12CC[C@H](Cl)S[C@H]1[C@H]1NCC[C@@H]1[C@@H]2C[N+](=O)[O-]

1: C1-O2-C3-O4 0°; O2-C3-C5-C6 -29°; C16-C17-C18-N19 171°; C17-C18-N19-O20 143° | 0.00
2: C1-O2-C3-O4 2°; O2-C3-C5-C6 159°; C16-C17-C18-N19 70°; C17-C18-N19-O20 34° | 0.19
3: C1-O2-C3-O4 -2°; O2-C3-C5-C6 -28°; C16-C17-C18-N19 69°; C17-C18-N19-O20 40° | 0.37
4: C1-O2-C3-O4 0°; O2-C3-C5-C6 156°; C16-C17-C18-N19 71°; C17-C18-N19-O20 -150° | 1.66